**Computed isomers of C8H10Cl2N2O2 (gas phase, 298.15 K, from a machine-learned potential, ±0.2 kcal/mol)**

| isomer | relative enthalpy (kcal/mol) |
| --- | --- |
| CC(=O)[C@H](c1cn[nH]c1Cl)[C@](C)(O)Cl | 0.0 |
| CC(=O)[C@H](c1cn[nH]c1Cl)[C@@](C)(O)Cl | 1.4 |